Computed enthalpies of isomers (gas phase, 298.15 K, ±0.3 kcal/mol)

C16H14N4O3

{"isomer": "NN[C@H](/C=C\\c1ccc2ccnnc2c1)OC(=O)c1ccco1", "relative_enthalpy_kcal_per_mol": 0.4}
{"isomer": "NN[C@H](/C=C/c1ccc2ccnnc2c1)OC(=O)c1ccco1", "relative_enthalpy_kcal_per_mol": 0.0}

C7H13N5O3S

{"isomer": "N[C@H](O)[C@@H]1C[C@@H](NS(=O)(=O)c2c[nH]nn2)C1", "relative_enthalpy_kcal_per_mol": 0.5}
{"isomer": "N[C@H](O)[C@@H]1C[C@H](NS(=O)(=O)c2c[nH]nn2)C1", "relative_enthalpy_kcal_per_mol": 0.0}

C13H20N2O3S

{"isomer": "NS(=O)(=O)c1cccc(CN[C@H]2CC[C@H]2CCO)c1", "relative_enthalpy_kcal_per_mol": 1.1}
{"isomer": "NS(=O)(=O)c1cccc(CN[C@H]2CC[C@@H]2CCO)c1", "relative_enthalpy_kcal_per_mol": 0.0}

C15H17N

{"isomer": "C(#CC1C[C@H]2CCC[C@@H]2C1)c1ccccn1", "relative_enthalpy_kcal_per_mol": 8.8}
{"isomer": "C(#C[C@@H]1C[C@@H]2CCC[C@@H]2C1)c1ccccn1", "relative_enthalpy_kcal_per_mol": 1.2}
{"isomer": "C(#C[C@H]1C[C@@H]2CCC[C@@H]2C1)c1ccccn1", "relative_enthalpy_kcal_per_mol": 0.0}